**Calculated electron affinities of radicals (gas phase, 298.15 K, from a machine-learned potential, ±0.5 kcal/mol)**

| radical | anion | electron affinity (kcal/mol) |
| --- | --- | --- |
| c1n[nH]c2c1CC[N]2 | c1n[nH]c2c1CC[N-]2 | 29.3 |
| CC(=O)[C]1CCC(C)C1 | CC(=O)[C-]1CCC(C)C1 | 32.5 |
| CCC1[CH]C(=O)N(CO)CC1 | CCC1[CH-]C(=O)N(CO)CC1 | 41.8 |
| [CH2]C(=O)C1CCC(C)C1 | [CH2-]C(=O)C1CCC(C)C1 | 44.2 |
| C1=N[N]C2=C1CCN2 | c1n[n-]c2c1CCN2 | 47.9 |
| [NH]c1cc(Br)cc(Br)c1 | [NH-]c1cc(Br)cc(Br)c1 | 54.8 |
| CCC1CCN(C[O])C(=O)C1 | CCC1CCN(C[O-])C(=O)C1 | 56.2 |
| CC(C)C1=C[N]C(C(F)(F)F)=N1 | CC(C)c1c[n-]c(C(F)(F)F)n1 | 74.8 |
| C#CC1(S(=O)(=O)[N]c2cncc(OC)n2)NC(OC)CS1 | C#CC1(S(=O)(=O)[N-]c2cncc(OC)n2)NC(OC)CS1 | 89.0 |
| [C]#CC1(S(=O)(=O)Nc2cncc(OC)n2)NC(OC)CS1 | [C-]#CC1(S(=O)(=O)Nc2cncc(OC)n2)NC(OC)CS1 | 94.7 |